Geometry, computed (isolated molecules, Å, at the energy minimum):

C/C(=C/n1ccnc1)[C@@]1(NS(=O)(=O)c2nnco2)C[C@H]1Cl, C11H12ClN5O3S

33
C/C(=C/n1ccnc1)[C@@]1(NS(=O)(=O)c2nnco2)C[C@H]1Cl C11H12ClN5O3S
N 1.69 -2.48 -0.16
N 2.60 -2.44 0.90
C -1.20 -0.39 -0.51
O 2.77 -0.55 -0.24
H -2.50 -2.17 -0.37
C 1.28 2.39 0.50
C 1.83 -1.36 -0.78
C -0.95 -1.76 1.67
N -0.45 3.68 -0.15
Cl -3.72 0.28 0.56
C -0.71 -0.49 0.91
O 1.71 0.12 -2.89
C 3.20 -1.30 0.80
H -0.57 -2.61 1.12
H -1.94 2.39 0.67
C -0.90 2.62 0.47
H -2.02 -1.90 1.84
H 0.36 0.43 2.49
N 0.10 1.79 0.89
C -2.17 -1.40 -1.05
H 1.56 4.27 -0.60
C -2.64 -0.02 -0.79
H 0.03 1.11 -1.34
H 2.24 1.93 0.69
H -2.04 -1.71 -2.08
C -0.06 0.53 1.50
H -0.46 -1.72 2.64
S 0.87 -0.76 -2.16
O 0.29 -1.92 -2.71
N -0.28 0.16 -1.49
H -2.82 0.65 -1.61
C 0.92 3.54 -0.14
H 3.98 -0.91 1.43

Rotational constants (GHz): 0.365, 0.263, 0.225

N#COB(O)c1cccc(Cl)c1C(F)(F)F, C8H4BClF3NO2

20
N#COB(O)c1cccc(Cl)c1C(F)(F)F C8H4BClF3NO2
H 0.47 1.30 -2.16
H -2.91 -0.58 -1.86
N -2.46 -3.11 -2.74
C 0.00 0.26 -0.34
F -1.46 -1.40 1.17
C 1.38 0.86 1.55
H 2.91 2.31 1.21
C -1.65 -2.53 -2.15
Cl 1.84 0.70 3.21
C -0.46 -0.84 1.88
C 0.73 1.17 -1.12
O -2.30 -0.02 -1.37
C 1.77 1.90 -0.57
C 2.10 1.75 0.77
F 0.29 -1.83 2.35
F -1.02 -0.22 2.91
O -0.76 -1.86 -1.50
C 0.33 0.11 1.01
H 2.32 2.60 -1.18
B -1.12 -0.56 -1.06

Rotational constants (GHz): 0.822, 0.344, 0.273